Computed isomers (gas phase, 298.15 K)

C15H17N (±0.3 kcal/mol):

isomer: ΔH relative to the lowest isomer listed (kcal/mol)
- CC(C)/C(=C/c1ccc(C#N)cc1)C1CC1: 0.0
- CC(C)/C(=C\c1ccc(C#N)cc1)C1CC1: 0.3

C10H11N3O (±0.6 kcal/mol):

- N#Cc1ccc(C[C@H](N)C(N)=O)cc1: 0.0
- CC(=O)[C@](N)(C#N)Cc1ccncc1: 24.6
- N#C[C@](N)(C=O)Cc1ccc(N)cc1: 25.0
- C[C@H](Cc1ccccc1)C(=O)N=[N+]=[N-]: 41.6
- N#C[C@](N)(Cc1ccncc1)[C@H]1CO1: 51.3
- N#C[C@](N)(C[C@@H]1CO1)c1ccncc1: 52.2
- N#Cc1ccc(/C(CCN)=N/O)cc1: 52.6
- N#Cc1ccc(C/C(CN)=N\O)cc1: 52.7

C11H13NO2 (±0.2 kcal/mol):

- N/C=C\C(=O)OCCc1ccccc1: 0.0
- N/C=C/C(=O)OCCc1ccccc1: 3.9

C5H8OS2 (±0.18 kcal/mol):

- O=C1[C@H](S)CC[C@H]1S: 0.0
- O=C1[C@@H](S)CC[C@H]1S: 0.8

C19H18N2 (±0.3 kcal/mol):

- C(#Cc1cnccc1/C=C/[C@H]1CCCN1)c1ccccc1: 0.0
- C(#Cc1cnccc1/C=C\[C@H]1CCCN1)c1ccccc1: 1.8

C5H7NO2S3 (±0.5 kcal/mol):

- CSc1nc(S(C)(=O)=O)cs1: 0.0
- CSc1csc(S(C)(=O)=O)n1: 3.9

C13H11N3O2 (±0.3 kcal/mol):

- O=[N+]([O-])Cc1ccc(/C=C/c2cccnc2)nc1: 0.0
- O=[N+]([O-])Cc1ccc(/C=C\c2cccnc2)nc1: 4.1

C12H12O2 (±0.6 kcal/mol):

- CC(=O)C(=C=O)Cc1ccc(C)cc1: 0.0
- Cc1ccc(C#CCCC(=O)O)cc1: 6.7
- CC(=O)CC(=C=O)Cc1ccccc1: 9.0
- C=CCC(=C=O)c1ccc(OC)cc1: 33.1
- O=C=C(Cc1ccccc1)C[C@H]1CO1: 37.8
- C=CCCC(=C=O)Oc1ccccc1: 42.3